Enthalpies of isomers, calculated (isolated molecules, 298.15 K)

C6H11NO3 (±0.02 eV)

| isomer | ΔH relative to the lowest isomer listed (eV) |
| --- | --- |
| CCCC(=O)OCC(N)=O | 0.000 |
| CCOC(=O)CNC(C)=O | 0.075 |
| NCCC(=O)OC[C@@H]1CO1 | 2.009 |
| CC(C)/C=N/OC(=O)CO | 2.352 |
| C/C=N/OC(=O)CCCO | 2.369 |
| CCC(=O)O/N=C\COC | 2.909 |

C7H8FNO (±0.009 eV)

| isomer | ΔH relative to the lowest isomer listed (eV) |
| --- | --- |
| N#CC[C@@H](C=O)/C=C/CF | 0.000 |
| N#CC[C@@H](C=O)/C=C\CF | 0.058 |

C6H8N2O2 (±0.009 eV)

| isomer | ΔH relative to the lowest isomer listed (eV) |
| --- | --- |
| N#CC[C@@H]1NC(=O)[C@H]1CO | 0.000 |
| N#CC[C@@H]1NC(=O)[C@@H]1CO | 0.015 |

C12H18N4OS2 (±0.013 eV)

| isomer | ΔH relative to the lowest isomer listed (eV) |
| --- | --- |
| O=C(N[C@@]12CCCS[C@@H]1CCCSC2)c1ncn[nH]1 | 0.000 |
| O=C(N[C@@]12CCCS[C@H]1CCCSC2)c1ncn[nH]1 | 0.055 |

C10H16O2 (±0.01 eV)

| isomer | ΔH relative to the lowest isomer listed (eV) |
| --- | --- |
| CC(C)C(=O)/C=C/[C@@H](O)C1CC1 | 0.000 |
| CC(C)C(=O)/C=C\[C@@H](O)C1CC1 | 0.030 |

C12H19BrFNO (±0.011 eV)

| isomer | ΔH relative to the lowest isomer listed (eV) |
| --- | --- |
| NC[C@@H]1C[C@@H](Br)[C@@H]2C[C@H](O[C@H]3C[C@@H](F)C3)[C@H]12 | 0.000 |
| NC[C@@H]1C[C@@H](Br)[C@@H]2C[C@@H](O[C@H]3C[C@H](F)C3)[C@H]12 | 0.002 |
| NC[C@@H]1C[C@@H](Br)[C@@H]2C[C@H](O[C@H]3C[C@@H](F)C3)[C@@H]12 | 0.785 |
| NC[C@@H]1C[C@@H](Br)[C@H]2C[C@@H](O[C@H]3C[C@@H](F)C3)[C@H]12 | 0.833 |

C9H16N2O4 (±0.03 eV)

| isomer | ΔH relative to the lowest isomer listed (eV) |
| --- | --- |
| CCC[C@@H](C(=O)O)C(=O)NCNC(C)=O | 0.000 |
| CCNC(=O)[C@@H](CNC(C)=O)OC(C)=O | 0.329 |

C14H12ClF3N4O2 (±0.015 eV)

| isomer | ΔH relative to the lowest isomer listed (eV) |
| --- | --- |
| N#Cc1ncnc(Cl)c1C(=O)[C@@]12N[C@@H]1CCCC[C@H]2OC(F)(F)F | 0.000 |
| N#Cc1ncnc(Cl)c1C(=O)[C@@]12N[C@@H]1CCCC[C@@H]2OC(F)(F)F | 0.096 |
| N#Cc1ncnc(Cl)c1C(=O)[C@@]12N[C@H]1CCCC[C@@H]2OC(F)(F)F | 0.741 |